**Reaction enthalpies from bond strengths (computed, isolated molecules, 298.15 K, bond dissociation enthalpies in kcal/mol, ±0.6 kcal/mol)**

CC(=O)OC1CCCC(C(N)=O)C1 + S → NS + CC(=O)OC1CCCC(C=O)C1; broken N-C in CC(=O)OC1CCCC(C(N)=O)C1 98.8, S-H in S 90.9; formed N-S in NS 66.6, C-H in CC(=O)OC1CCCC(C=O)C1 89.6; ΔH 189.7 - 156.2 = 33.5 kcal/mol

CC(=O)OC1CCCC(C2CC2)C1 + Cl → CC(=O)OC1CCCC(Cl)C1 + C1CC1; broken C-C in CC(=O)OC1CCCC(C2CC2)C1 98.4, Cl-H in Cl 103.0; formed C-Cl in CC(=O)OC1CCCC(Cl)C1 85.5, C-H in C1CC1 108.7; ΔH 201.4 - 194.2 = 7.2 kcal/mol

CC(=O)OC1CCCC(Cc2ccccc2)C1 + OO → CC(=O)OO + OC1CCCC(Cc2ccccc2)C1; broken O-C in CC(=O)OC1CCCC(Cc2ccccc2)C1 91.0, O-O in OO 50.1; formed O-O in CC(=O)OO 45.8, C-O in OC1CCCC(Cc2ccccc2)C1 96.0; ΔH 141.1 - 141.8 = -0.7 kcal/mol

CC(=O)OC1CCCC(Cl)C1 + F → FC1CCCC(Cl)C1 + CC(=O)O; broken C-O in CC(=O)OC1CCCC(Cl)C1 90.1, F-H in F 136.3; formed C-F in FC1CCCC(Cl)C1 114.8, O-H in CC(=O)O 109.3; ΔH 226.4 - 224.1 = 2.3 kcal/mol